**Computed bond lengths and angles of COC(CCl)(CC(C)C)OC (isolated molecules, atoms numbered as in the SMILES, hydrogens last)**

bond,length (Å)
C1-O2,1.416
O2-C3,1.416
C3-C4,1.530
C4-Cl5,1.777
C3-C6,1.533
C6-C7,1.534
C7-C8,1.525
C7-C9,1.525
C3-O10,1.398
O10-C11,1.419
C1-H12,1.086
C1-H13,1.092
C1-H14,1.091
C4-H15,1.085
C4-H16,1.085
C6-H17,1.092
C6-H18,1.092
C7-H19,1.091
C8-H20,1.092
C8-H21,1.087
C8-H22,1.091
C9-H23,1.091
C9-H24,1.090
C9-H25,1.092
C11-H26,1.086
C11-H27,1.091
C11-H28,1.090

angle,value (degrees)
C1-O2-C3,115.2
O2-C3-C4,100.9
O2-C3-C6,112.8
O2-C3-O10,111.1
C4-C3-C6,110.8
C4-C3-O10,113.2
C6-C3-O10,108.0
C3-C4-Cl5,112.1
C3-C6-C7,117.8
C6-C7-C8,111.4
C6-C7-C9,109.3
C8-C7-C9,110.0
C3-O10-C11,115.4